Distorted molecules: calculated positions (Å) and forces (kcal/mol/Å, ±0.2); atoms in the order of the SMILES, hydrogens last

CS(=O)(=O)CSC(=O)Cc1ccc(F)cc1

Energy above the relaxed shape: 3.5 kcal/mol

atom x y z Fx Fy Fz
C1 -0.267 -2.181 -0.498 -51.0 -8.3 65.0
S2 -1.916 -2.390 -1.087 -1.4 -0.6 0.9
O3 -1.943 -3.503 -1.990 0.6 0.4 0.2
O4 -2.807 -2.347 0.032 -0.7 0.0 0.3
C5 -2.220 -0.940 -2.092 -0.2 -0.4 -0.3
S6 -2.125 0.596 -1.182 0.1 0.2 0.1
C7 -0.442 1.037 -1.562 -0.2 0.6 0.2
O8 0.250 0.432 -2.340 0.3 -0.5 -0.2
C9 0.052 2.196 -0.722 0.2 0.0 0.0
C10 0.736 1.620 0.495 0.0 -0.1 -0.5
C11 2.064 1.202 0.421 -0.3 0.1 0.2
C12 2.684 0.607 1.513 0.1 0.1 -0.6
C13 1.950 0.431 2.672 -0.3 -0.1 0.3
F14 2.542 -0.144 3.729 0.1 -0.1 0.2
C15 0.630 0.826 2.780 -0.2 -0.1 0.1
C16 0.026 1.422 1.678 0.5 0.0 0.6
H17 0.350 -2.081 -1.278 54.2 8.8 -68.5
H18 -0.221 -1.320 0.164 -1.0 -0.4 1.0
H19 -0.048 -3.093 0.053 -1.0 0.0 1.1
H20 -1.502 -0.923 -2.910 0.1 0.1 -0.2
H21 -3.232 -1.079 -2.470 0.3 0.1 0.1
H22 0.750 2.771 -1.329 -0.2 -0.2 0.2
H23 -0.782 2.833 -0.429 0.0 0.1 0.0
H24 2.616 1.338 -0.499 0.1 0.0 0.0
H25 3.713 0.283 1.474 0.0 0.0 0.1
H26 0.094 0.668 3.704 0.2 0.1 -0.3
H27 -1.008 1.730 1.742 -0.4 0.0 0.0

C#C/C(C)=C\c1ccc([N+](=O)[O-])cc1

Energy above the relaxed shape: 6.1 kcal/mol

atom x y z Fx Fy Fz
C1 1.949 0.690 2.886 0.4 0.0 0.4
C2 1.088 1.198 2.207 -4.9 -1.3 -6.8
C3 0.091 1.909 1.472 -27.3 4.0 -33.0
C4 -0.223 3.279 2.010 2.6 1.6 2.9
C5 -0.579 1.496 0.329 98.5 -84.3 75.4
C6 -0.372 0.161 -0.325 -14.3 24.1 -2.9
C7 -0.861 0.076 -1.636 1.5 -4.6 -0.9
C8 -0.765 -1.095 -2.370 -0.5 0.4 -1.7
C9 -0.181 -2.199 -1.772 0.2 -0.7 -0.1
N10 -0.076 -3.448 -2.533 -0.3 0.6 0.0
O11 0.432 -4.411 -1.978 0.2 -0.3 0.1
O12 -0.503 -3.450 -3.679 0.0 -0.1 -0.1
C13 0.300 -2.163 -0.472 -0.1 1.2 -0.1
C14 0.202 -0.983 0.248 -0.3 5.0 2.7
H15 2.707 0.220 3.464 -0.3 0.3 0.0
H16 0.679 3.891 2.044 -0.5 0.2 0.2
H17 -0.965 3.777 1.390 0.1 0.1 0.4
H18 -0.604 3.208 3.029 -0.2 0.4 0.5
H19 -1.222 2.123 -0.107 -54.4 53.4 -36.6
H20 -1.320 0.945 -2.084 -0.4 0.3 -0.6
H21 -1.134 -1.165 -3.381 0.1 -0.2 0.0
H22 0.734 -3.051 -0.040 0.0 0.2 0.0
H23 0.566 -0.954 1.262 -0.2 -0.3 0.2

N/C=C(\C(F)F)C1CC1

Energy above the relaxed shape: 39.5 kcal/mol

atom x y z Fx Fy Fz
N1 -2.633 0.337 0.697 -90.0 91.4 59.5
C2 -1.546 -0.088 0.125 132.4 -49.2 -36.4
C3 -0.178 -0.123 0.481 -125.5 61.7 30.9
C4 0.262 0.618 1.685 30.5 26.8 -33.7
F5 -0.609 1.502 2.210 -30.2 9.7 2.5
F6 0.628 -0.161 2.671 9.0 -45.8 46.6
C7 0.825 -0.704 -0.311 55.5 -50.6 64.8
C8 0.774 -0.803 -1.693 -1.3 -62.0 -167.4
C9 1.864 0.040 -1.155 -122.0 104.6 12.5
H10 -3.404 0.612 0.043 26.3 -15.1 22.1
H11 -2.543 1.092 1.457 -0.3 -43.0 -36.8
H12 -1.726 -0.660 -0.766 -4.4 -1.3 -12.1
H13 1.140 1.203 1.469 11.2 8.8 -11.1
H14 1.283 -1.567 0.229 -4.4 10.9 -15.5
H15 -0.043 -0.336 -2.382 35.0 -17.2 39.0
H16 1.207 -1.799 -2.230 -31.5 52.1 33.0
H17 1.667 1.180 -1.214 10.8 -47.0 1.5
H18 2.807 -0.226 -1.134 99.1 -34.7 0.5

OCCC1=CCC1

Energy above the relaxed shape: 13.4 kcal/mol

atom x y z Fx Fy Fz
O1 1.555 -1.352 -1.444 2.8 -27.8 -17.3
C2 0.384 -1.871 -0.887 -36.5 -2.5 -49.3
C3 -0.809 -0.858 -0.941 90.7 27.0 39.6
C4 -0.421 0.317 -0.016 -22.0 -22.8 -46.7
C5 0.007 1.556 -0.306 -12.9 -53.1 117.5
C6 0.141 1.909 1.186 -32.1 0.1 -4.4
C7 -0.398 0.443 1.482 12.2 29.5 -23.8
H8 1.696 -0.512 -1.070 7.6 36.8 16.1
H9 0.533 -2.225 0.090 5.2 -8.6 36.0
H10 0.118 -2.744 -1.516 3.5 8.8 8.0
H11 -1.642 -1.323 -0.578 -54.8 -28.0 18.1
H12 -0.915 -0.525 -1.934 -7.0 9.5 -27.6
H13 0.225 2.077 -1.111 19.4 51.3 -88.5
H14 -0.545 2.688 1.544 2.7 -3.4 -3.8
H15 1.111 2.142 1.560 18.6 -0.3 4.5
H16 -1.354 0.390 1.968 -8.6 -1.2 7.2
H17 0.333 -0.167 1.951 11.3 -15.2 14.5

O=C(/C=C/C1CC1)OCF

Energy above the relaxed shape: 54.7 kcal/mol

atom x y z Fx Fy Fz
O1 0.829 -1.143 -2.171 0.3 -0.4 -0.4
C2 0.374 -0.160 -1.652 -1.1 0.1 1.2
C3 0.074 0.028 -0.227 0.0 -0.7 -2.7
C4 0.332 -0.958 0.641 22.3 -4.5 -5.4
C5 0.076 -0.916 2.089 60.3 -27.7 -57.5
C6 -1.002 -0.070 2.357 -139.2 -111.9 208.7
C7 0.189 0.394 2.838 86.4 62.9 -6.8
O8 0.066 0.979 -2.350 -0.1 0.1 -0.1
C9 0.247 0.903 -3.733 0.7 0.5 -0.4
F10 -0.876 0.378 -4.308 -0.3 -0.3 0.0
H11 -0.357 0.976 0.063 0.7 0.0 -0.8
H12 0.763 -1.867 0.239 0.0 0.0 -1.7
H13 0.374 -1.799 2.632 -13.7 -0.2 2.3
H14 -1.793 0.245 1.862 -60.2 43.2 -70.7
H15 -1.668 -0.649 3.448 33.5 37.1 -69.4
H16 0.601 0.357 3.835 -13.9 0.9 2.9
H17 0.473 1.254 2.251 24.6 1.1 0.4
H18 1.086 0.261 -3.980 -0.2 0.1 0.1
H19 0.365 1.923 -4.085 -0.1 -0.3 0.2

CC(C)(C)/C(CCc1ccccc1)=N\O

Energy above the relaxed shape: 37.5 kcal/mol

atom x y z Fx Fy Fz
C1 2.479 -0.999 -2.450 4.6 -2.1 -0.5
C2 1.771 0.218 -1.843 -2.1 0.0 -0.5
C3 1.764 1.388 -2.834 2.7 4.2 -1.2
C4 2.580 0.657 -0.618 -0.7 -0.1 -0.2
C5 0.335 -0.148 -1.463 -15.0 3.6 50.4
C6 -0.106 -0.038 -0.026 4.1 1.5 2.3
C7 -1.558 -0.426 0.248 0.9 -0.5 -0.8
C8 -1.877 -0.274 1.709 -0.2 0.1 0.1
C9 -1.653 -1.324 2.600 -0.2 0.0 0.1
C10 -1.903 -1.173 3.959 0.0 0.2 0.1
C11 -2.382 0.037 4.450 0.0 0.2 0.0
C12 -2.610 1.091 3.572 0.0 -0.3 0.1
C13 -2.357 0.935 2.214 -0.2 -0.2 -0.4
N14 -0.584 -0.554 -2.258 42.3 17.9 29.3
O15 0.061 -0.559 -3.480 -160.7 -68.8 -117.9
H16 2.495 -1.827 -1.741 0.2 0.1 0.4
H17 1.995 -1.333 -3.361 3.7 -0.7 1.9
H18 3.512 -0.733 -2.678 0.3 0.2 0.8
H19 2.794 1.667 -3.067 -0.1 0.0 0.8
H20 1.254 1.132 -3.756 2.8 3.0 1.3
H21 1.273 2.259 -2.396 0.4 -0.2 0.3
H22 3.591 0.902 -0.944 -0.2 0.0 -0.2
H23 2.163 1.544 -0.144 -0.1 -0.1 0.0
H24 2.657 -0.131 0.129 0.0 -0.2 0.2
H25 0.549 -0.656 0.593 -0.3 0.2 0.9
H26 0.058 0.988 0.314 -0.3 0.0 1.0
H27 -2.220 0.198 -0.352 -0.5 0.3 0.0
H28 -1.724 -1.455 -0.069 -0.1 0.1 0.1
H29 -1.288 -2.270 2.221 0.1 0.0 0.0
H30 -1.728 -1.999 4.634 0.0 0.0 -0.1
H31 -2.581 0.156 5.505 0.1 -0.1 0.0
H32 -2.990 2.032 3.944 0.0 0.3 0.0
H33 -2.543 1.757 1.533 0.1 -0.1 0.2
H34 -0.985 -0.969 -4.018 118.5 41.7 31.7

FC[C@H]1[C@H]2CCC[C@@H]12

Energy above the relaxed shape: 22.4 kcal/mol

atom x y z Fx Fy Fz
F1 -1.396 -1.553 1.970 11.1 -2.4 -4.4
C2 -0.182 -1.460 1.286 33.3 -70.1 17.8
C3 -0.435 -1.331 -0.178 2.5 -8.7 2.0
C4 -0.976 -0.083 -0.824 -0.5 2.1 1.0
C5 -0.933 1.228 -0.064 -0.5 0.3 -0.2
C6 0.545 1.477 0.305 0.6 0.2 -0.1
C7 1.389 0.514 -0.558 0.5 0.2 0.4
C8 0.434 -0.524 -1.114 0.2 -0.8 0.2
H9 0.541 -2.643 1.572 -50.2 85.0 -20.4
H10 0.354 -0.613 1.703 3.6 -5.9 2.9
H11 -0.816 -2.244 -0.618 0.1 1.0 0.2
H12 -1.760 -0.220 -1.554 -0.1 -0.4 0.4
H13 -1.574 1.217 0.818 0.0 0.0 -0.3
H14 -1.299 2.018 -0.720 0.0 0.0 0.0
H15 0.828 2.513 0.125 -0.2 -0.4 0.2
H16 0.712 1.297 1.365 0.0 0.0 0.3
H17 1.833 1.049 -1.398 -0.1 -0.1 0.1
H18 2.212 0.076 0.010 -0.4 0.1 -0.3
H19 0.687 -0.987 -2.056 -0.1 0.0 0.2

C=C(C)C[C@@H](C(=C)C)C(=O)O

Energy above the relaxed shape: 225.3 kcal/mol

atom x y z Fx Fy Fz
C1 2.544 0.637 -1.103 -34.2 -2.0 -80.6
C2 1.526 0.787 -0.223 34.9 135.7 28.8
C3 0.988 2.434 0.099 190.8 -58.4 77.7
C4 1.048 -0.117 0.840 -63.8 -106.5 -342.4
C5 -0.543 -0.114 0.685 145.3 55.4 358.2
C6 -1.203 -0.406 -0.308 -139.9 -69.2 -447.9
C7 -2.102 0.363 -1.012 35.2 -17.9 63.0
C8 -0.533 -1.646 -1.408 -98.0 -8.3 114.0
C9 -0.978 -1.265 1.537 85.5 -146.5 205.3
O10 -0.217 -2.372 1.967 -91.1 125.2 -90.3
O11 -1.970 -1.024 2.530 10.9 16.3 -73.0
H12 2.664 1.465 -2.077 0.0 -55.0 76.9
H13 2.791 -0.449 -1.369 5.3 37.1 9.1
H14 1.260 2.687 1.234 -17.7 -18.2 -54.3
H15 0.073 2.252 -0.030 -172.0 -2.0 -23.7
H16 1.502 3.150 -0.484 1.8 11.2 -21.8
H17 1.592 -1.160 0.218 -46.9 48.8 66.6
H18 1.335 0.016 1.685 76.3 35.2 231.6
H19 -1.035 0.746 1.336 27.2 -21.6 -31.3
H20 -2.493 0.218 -1.978 -8.1 -12.9 -16.7
H21 -2.408 1.194 -0.435 -17.1 27.1 3.0
H22 -0.692 -2.538 -0.667 20.9 24.5 -41.7
H23 0.467 -1.411 -1.582 29.0 4.4 -16.7
H24 -1.293 -1.734 -2.195 19.9 4.2 -0.8
H25 -2.217 -1.901 2.828 5.9 -6.7 7.0